## Conformers of C=C[C@H](S/C=C\B(O)O)[S@](C)=O, calculated (isolated molecules, atoms numbered as in the SMILES, hydrogens last, machine-learned potential, ±0.1 kcal/mol)

conformer: shape | energy above the lowest (kcal/mol)
1: C1-C2-C3-S4 -111°; C2-C3-S4-C5 -30°; C3-S4-C5-C6 -122°; C5-C6-B7-O8 52°; C6-B7-O8-H19 0°; hydrogen bond O8-H···O12 1.76 Å | 0.00
2: C1-C2-C3-S4 88°; C2-C3-S4-C5 160°; C3-S4-C5-C6 128°; C5-C6-B7-O8 147°; C6-B7-O8-H19 178°; hydrogen bond O9-H···O12 1.83 Å | 2.48
3: C1-C2-C3-S4 63°; C2-C3-S4-C5 161°; C3-S4-C5-C6 -137°; C5-C6-B7-O8 8°; C6-B7-O8-H19 -1° | 3.22
4: C1-C2-C3-S4 -113°; C2-C3-S4-C5 80°; C3-S4-C5-C6 -123°; C5-C6-B7-O8 -178°; C6-B7-O8-H19 -179° | 4.19
5: C1-C2-C3-S4 -123°; C2-C3-S4-C5 57°; C3-S4-C5-C6 -142°; C5-C6-B7-O8 -172°; C6-B7-O8-H19 2° | 7.54